Calculated conformers (isolated molecules, atoms numbered as in the SMILES, hydrogens last, machine-learned potential, ±0.4 kJ/mol):

C#CCCC(=O)C[C@H](O)[S@](C)=O

{"conformer": "1", "shape": "C2-C3-C4-C5 -58°; C3-C4-C5-O6 -74°; C4-C5-C7-C8 -164°; C5-C7-C8-O9 -174°; C7-C8-O9-H21 -85°; hydrogen bond O9-H···O12 1.95 Å", "energy_above_the_lowest_kj_per_mol": 0.00}
{"conformer": "2", "shape": "C2-C3-C4-C5 70°; C3-C4-C5-O6 25°; C4-C5-C7-C8 -172°; C5-C7-C8-O9 -171°; C7-C8-O9-H21 -88°; hydrogen bond O9-H···O12 1.91 Å", "energy_above_the_lowest_kj_per_mol": 2.58}
{"conformer": "3", "shape": "C2-C3-C4-C5 -179°; C3-C4-C5-O6 1°; C4-C5-C7-C8 107°; C5-C7-C8-O9 -63°; C7-C8-O9-H21 -85°; hydrogen bond O9-H···O12 1.97 Å", "energy_above_the_lowest_kj_per_mol": 5.23}
{"conformer": "4", "shape": "C2-C3-C4-C5 -58°; C3-C4-C5-O6 139°; C4-C5-C7-C8 -170°; C5-C7-C8-O9 -171°; C7-C8-O9-H21 -89°; hydrogen bond O9-H···O12 1.90 Å", "energy_above_the_lowest_kj_per_mol": 5.51}
{"conformer": "5", "shape": "C2-C3-C4-C5 -72°; C3-C4-C5-O6 -14°; C4-C5-C7-C8 148°; C5-C7-C8-O9 59°; C7-C8-O9-H21 -42°; hydrogen bond O9-H···O6 1.87 Å", "energy_above_the_lowest_kj_per_mol": 6.90}

C#CCCC(=O)C[C@H](O)[S@@](C)=O

{"conformer": "1", "shape": "C2-C3-C4-C5 -71°; C3-C4-C5-O6 -17°; C4-C5-C7-C8 146°; C5-C7-C8-O9 57°; C7-C8-O9-H21 -42°; hydrogen bond O9-H···O6 1.92 Å", "energy_above_the_lowest_kj_per_mol": 0.00}
{"conformer": "2", "shape": "C2-C3-C4-C5 72°; C3-C4-C5-O6 6°; C4-C5-C7-C8 128°; C5-C7-C8-O9 59°; C7-C8-O9-H21 -36°; hydrogen bond O9-H···O6 1.94 Å", "energy_above_the_lowest_kj_per_mol": 2.73}
{"conformer": "3", "shape": "C2-C3-C4-C5 -63°; C3-C4-C5-O6 -54°; C4-C5-C7-C8 171°; C5-C7-C8-O9 51°; C7-C8-O9-H21 -47°; hydrogen bond O9-H···O6 1.93 Å", "energy_above_the_lowest_kj_per_mol": 2.77}
{"conformer": "4", "shape": "C2-C3-C4-C5 56°; C3-C4-C5-O6 -134°; C4-C5-C7-C8 150°; C5-C7-C8-O9 57°; C7-C8-O9-H21 -43°; hydrogen bond O9-H···O6 1.92 Å", "energy_above_the_lowest_kj_per_mol": 2.96}
{"conformer": "5", "shape": "C2-C3-C4-C5 179°; C3-C4-C5-O6 4°; C4-C5-C7-C8 -168°; C5-C7-C8-O9 -63°; C7-C8-O9-H21 59°; hydrogen bond O9-H···O6 2.04 Å", "energy_above_the_lowest_kj_per_mol": 5.40}

CC#C[C@H](CC=O)CS(C)(=O)=O

{"conformer": "1", "shape": "C3-C4-C5-C6 173°; C4-C5-C6-O7 -13°; C3-C4-C8-S9 77°; C4-C8-S9-C10 -61°", "energy_above_the_lowest_kj_per_mol": 0.00}
{"conformer": "2", "shape": "C3-C4-C5-C6 -67°; C4-C5-C6-O7 0°; C3-C4-C8-S9 -173°; C4-C8-S9-C10 171°", "energy_above_the_lowest_kj_per_mol": 0.97}
{"conformer": "3", "shape": "C3-C4-C5-C6 176°; C4-C5-C6-O7 -14°; C3-C4-C8-S9 77°; C4-C8-S9-C10 -176°", "energy_above_the_lowest_kj_per_mol": 4.31}
{"conformer": "4", "shape": "C3-C4-C5-C6 73°; C4-C5-C6-O7 9°; C3-C4-C8-S9 66°; C4-C8-S9-C10 -76°", "energy_above_the_lowest_kj_per_mol": 5.04}
{"conformer": "5", "shape": "C3-C4-C5-C6 69°; C4-C5-C6-O7 9°; C3-C4-C8-S9 -170°; C4-C8-S9-C10 166°", "energy_above_the_lowest_kj_per_mol": 5.44}